Conformers, calculated (gas phase, atoms numbered as in the SMILES, hydrogens last, ±0.1 kcal/mol)

CS(=O)(=O)c1cccc(C(=O)NCC=O)c1

| conformer | shape | energy above the lowest (kcal/mol) |
| --- | --- | --- |
| 1 | C1-S2-C5-C6 86°; C8-C9-C10-O11 -17°; C9-C10-N12-C13 -177°; C10-N12-C13-C14 172°; N12-C13-C14-O15 -2° | 0.00 |
| 2 | C1-S2-C5-C6 90°; C8-C9-C10-O11 16°; C9-C10-N12-C13 177°; C10-N12-C13-C14 -165°; N12-C13-C14-O15 1° | 0.05 |
| 3 | C1-S2-C5-C6 103°; C8-C9-C10-O11 -158°; C9-C10-N12-C13 178°; C10-N12-C13-C14 -172°; N12-C13-C14-O15 2° | 0.32 |
| 4 | C1-S2-C5-C6 101°; C8-C9-C10-O11 178°; C9-C10-N12-C13 -178°; C10-N12-C13-C14 173°; N12-C13-C14-O15 -1° | 0.67 |

CS(=O)(=O)c1cccc(C(=O)NCCl)c1

| conformer | shape | energy above the lowest (kcal/mol) |
| --- | --- | --- |
| 1 | C1-S2-C5-C6 -89°; C8-C9-C10-O11 24°; C9-C10-N12-C13 -171°; C10-N12-C13-Cl14 91° | 0.00 |
| 2 | C1-S2-C5-C6 -99°; C8-C9-C10-O11 149°; C9-C10-N12-C13 171°; C10-N12-C13-Cl14 -93° | 0.90 |
| 3 | C1-S2-C5-C6 93°; C8-C9-C10-O11 153°; C9-C10-N12-C13 171°; C10-N12-C13-Cl14 -93° | 1.52 |
| 4 | C1-S2-C5-C6 90°; C8-C9-C10-O11 -44°; C9-C10-N12-C13 -34°; C10-N12-C13-Cl14 -70° | 3.11 |

CS(=O)(=O)c1cccc(C(=O)NC[N+](=O)[O-])c1

| conformer | shape | energy above the lowest (kcal/mol) |
| --- | --- | --- |
| 1 | C1-S2-C5-C6 85°; C8-C9-C10-O11 -23°; C9-C10-N12-C13 -172°; C10-N12-C13-N14 75°; N12-C13-N14-O15 10° | 0.00 |
| 2 | C1-S2-C5-C6 -91°; C8-C9-C10-O11 27°; C9-C10-N12-C13 -167°; C10-N12-C13-N14 82°; N12-C13-N14-O15 -175° | 0.19 |
| 3 | C1-S2-C5-C6 87°; C8-C9-C10-O11 -24°; C9-C10-N12-C13 168°; C10-N12-C13-N14 -82°; N12-C13-N14-O15 -6° | 0.20 |
| 4 | C1-S2-C5-C6 81°; C8-C9-C10-O11 12°; C9-C10-N12-C13 173°; C10-N12-C13-N14 -78°; N12-C13-N14-O15 173° | 0.29 |